Enthalpies of homolysis of CCC(O)CC(F)(F)F (calculated, isolated molecules, 298.15 K, ±2 kJ/mol)

bond: radicals formed; enthalpy of homolysis (kJ/mol)
C-C: [CH2]C + O[CH]CC(F)(F)F; 362.3
C-C: CC[CH]O + [CH2]C(F)(F)F; 376.9
C-C: [CH3] + [CH2]C(O)CC(F)(F)F; 383.2
C-H: CC[C](O)CC(F)(F)F + [H]; 396.5
C-O: CC[CH]CC(F)(F)F + [OH]; 400.8
C-H: C[CH]C(O)CC(F)(F)F + [H]; 419.6
C-C: [CH2]C(O)CC + F[C](F)F; 425.6
C-H: [CH2]CC(O)CC(F)(F)F + [H]; 426.0
C-H: CCC(O)[CH]C(F)(F)F + [H]; 432.0
O-H: CCC([O])CC(F)(F)F + [H]; 451.5
C-F: CCC(O)C[C](F)F + [F]; 533.1